**Effects of one substituent (computed, isolated molecules, 298.15 K, machine-learned potential, ±2 kJ/mol)**

Bond dissociation enthalpy:

| substituent | molecule | product | bond dissociation enthalpy (kJ/mol) |
| --- | --- | --- | --- |
| silyl | O=C(C[SiH3])C(O)S | [O]C(S)C(=O)C[SiH3] + [H] | 442.6 |
| chloromethyl | O=C(CCCl)C(O)S | [O]C(S)C(=O)CCCl + [H] | 442.7 |
| H | CC(=O)C(O)S | CC(=O)C([O])S + [H] | 443.9 |
| methyl | CCC(=O)C(O)S | CCC(=O)C([O])S + [H] | 444.0 |
| phenyl | O=C(Cc1ccccc1)C(O)S | [O]C(S)C(=O)Cc1ccccc1 + [H] | 449.8 |
| carbamoyl | NC(=O)CC(=O)C(O)S | NC(=O)CC(=O)C([O])S + [H] | 452.4 |
| trifluoromethoxy | O=C(COC(F)(F)F)C(O)S | [O]C(S)C(=O)COC(F)(F)F + [H] | 454.6 |

Proton affinity:

| substituent | molecule | product | proton affinity (kJ/mol) |
| --- | --- | --- | --- |
| chloro | CP(C)COC(=S)CCl | CP(C)COC(=[SH+])CCl | 845.8 |
| H | CC(=S)OCP(C)C | CC(=[SH+])OCP(C)C | 866.2 |
| ethyl | CCCC(=S)OCP(C)C | CCCC(=[SH+])OCP(C)C | 869.2 |
| 2-furyl | CP(C)COC(=S)Cc1ccco1 | CP(C)COC(=[SH+])Cc1ccco1 | 873.8 |
| oxiranyl | CP(C)COC(=S)CC1CO1 | CP(C)COC(=[SH+])CC1CO1 | 878.1 |
| benzyl | CP(C)COC(=S)CCc1ccccc1 | CP(C)COC(=[SH+])CCc1ccccc1 | 881.7 |
| propynyl | CC#CCC(=S)OCP(C)C | CC#CCC(=[SH+])OCP(C)C | 883.4 |

| substituent | molecule | product | proton affinity (kJ/mol) |
| --- | --- | --- | --- |
| trifluoromethyl | COCCSCC(F)(F)F | COCC[SH+]CC(F)(F)F | 816.7 |
| acetoxy | COCCSCOC(C)=O | COCC[SH+]COC(C)=O | 850.7 |
| H | COCCSC | COCC[SH+]C | 864.2 |
| 2-furyl | COCCSCc1ccco1 | COCC[SH+]Cc1ccco1 | 867.4 |
| propynyl | CC#CCSCCOC | CC#CC[SH+]CCOC | 871.8 |
| cyclobutyl | COCCSCC1CCC1 | COCC[SH+]CC1CCC1 | 884.8 |
| methoxymethyl | COCCSCCOC | COCC[SH+]CCOC | 891.3 |